Tautomers (computed, gas phase, 298.15 K, machine-learned potential, ±2 kJ/mol):

tautomer A,tautomer B,ΔH (A to B) (kJ/mol),ΔG (A to B) (kJ/mol)
CSC1CCC(N=C(C)O)C(Cl)C1,CSC1CCC(NC(C)=O)C(Cl)C1,-62.4,-66.1
C=C(O)NC1CCC(SC)CC1Cl,CSC1CCC(NC(C)=O)C(Cl)C1,-108.8,-112.8